## Enthalpies of homolysis (computed, gas phase, 298.15 K, ±0.5 kcal/mol)

### CCc1cnc(O)cn1

| bond | radicals formed | enthalpy of homolysis (kcal/mol) |
| --- | --- | --- |
| C-O | CCc1cn[c]cn1 + [OH] | 113.9 |
| C-H | CCc1[c]nc(O)cn1 + [H] | 108.3 |
| C-H | CCc1cnc(O)[c]n1 + [H] | 107.5 |
| C-H | [CH2]Cc1cnc(O)cn1 + [H] | 102.0 |
| C-C | [CH2]C + Oc1cn[c]cn1 | 101.1 |
| O-H | CCc1cnc([O])cn1 + [H] | 94.3 |
| C-H | C[CH]c1cnc(O)cn1 + [H] | 87.4 |
| C-C | [CH3] + [CH2]c1cnc(O)cn1 | 78.6 |

### O=Cc1cnc([N+](=O)[O-])cn1

| bond | radicals formed | enthalpy of homolysis (kcal/mol) |
| --- | --- | --- |
| C-H | O=Cc1[c]nc([N+](=O)[O-])cn1 + [H] | 110.8 |
| C-H | O=Cc1cnc([N+](=O)[O-])[c]n1 + [H] | 110.4 |
| C-H | O=[C]c1cnc([N+](=O)[O-])cn1 + [H] | 93.8 |
| C-C | [CH]=O + O=[N+]([O-])c1cn[c]cn1 | 92.8 |
| C-N | O=Cc1cn[c]cn1 + O=[N+][O-] | 63.1 |

### CC(=O)c1ccc(Cc2ccccc2)[nH]1

| bond | radicals formed | enthalpy of homolysis (kcal/mol) |
| --- | --- | --- |
| C-H | CC(=O)c1c[c]c(Cc2ccccc2)[nH]1 + [H] | 119.3 |
| C-H | CC(=O)c1[c]cc(Cc2ccccc2)[nH]1 + [H] | 119.0 |
| C-H | CC(=O)c1ccc(Cc2[c]cccc2)[nH]1 + [H] | 113.0 |
| C-H | CC(=O)c1ccc(Cc2cc[c]cc2)[nH]1 + [H] | 113.0 |
| C-H | CC(=O)c1ccc(Cc2c[c]ccc2)[nH]1 + [H] | 112.6 |
| C-C | C[C]=O + [c]1ccc(Cc2ccccc2)[nH]1 | 111.0 |
| C-C | CC(=O)c1cc[c][nH]1 + [CH2]c1ccccc1 | 99.0 |
| C-H | [CH2]C(=O)c1ccc(Cc2ccccc2)[nH]1 + [H] | 96.3 |
| N-H | CC(=O)C1=CC=C(Cc2ccccc2)[N]1 + [H] | 95.5 |
| C-C | [CH2]c1ccc(C(C)=O)[nH]1 + [c]1ccccc1 | 87.9 |
| C-C | [CH3] + O=[C]c1ccc(Cc2ccccc2)[nH]1 | 86.9 |
| C-H | CC(=O)c1ccc([CH]c2ccccc2)[nH]1 + [H] | 79.7 |